# Calculated bond lengths and angles (isolated molecules, atoms numbered as in the SMILES, hydrogens last)

## O=C1N[C@@H](Cl)[C@@H]1Cc1ccccc1

bond: length (Å)
O1=C2: 1.200
C2-N3: 1.374
N3-C4: 1.436
C4-Cl5: 1.789
C4-C6: 1.548
C6-C7: 1.525
C7-C8: 1.506
C8:C9: 1.395
C9:C10: 1.391
C10:C11: 1.390
C11:C12: 1.391
C12:C13: 1.390
C6-C2: 1.539
C13:C8: 1.396

angle: value (degrees)
O1-C2-N3: 132.9
O1-C2-C6: 135.9
N3-C2-C6: 91.1
C2-N3-C4: 95.6
N3-C4-Cl5: 114.6
N3-C4-C6: 88.4
Cl5-C4-C6: 115.1
C4-C6-C7: 118.5
C4-C6-C2: 84.8
C7-C6-C2: 116.4
C6-C7-C8: 113.4
C7-C8-C9: 120.4
C7-C8-C13: 120.8
C9-C8-C13: 118.7

## O=C(N[C@@H]1CC[C@@H](CCc2ccnnc2)C1)N1C[C@@H]1CCO

bond: length (Å)
O1=C2: 1.217
C2-N3: 1.353
N3-C4: 1.454
C4-C5: 1.542
C5-C6: 1.548
C6-C7: 1.536
C7-C8: 1.519
C8-C9: 1.534
C9-C10: 1.504
C10:C11: 1.379
C11:C12: 1.395
C12:N13: 1.328
N13:N14: 1.335
N14:C15: 1.327
C7-C16: 1.528
C2-N17: 1.413
N17-C18: 1.452
C18-C19: 1.489
C19-C20: 1.505
C20-C21: 1.522
C21-O22: 1.424
C16-C4: 1.525
C19-N17: 1.461
C15:C10: 1.400

angle: value (degrees)
O1-C2-N3: 124.2
O1-C2-N17: 123.0
N3-C2-N17: 112.7
C2-N3-C4: 121.6
N3-C4-C5: 112.2
N3-C4-C16: 108.1
C5-C4-C16: 103.1
C4-C5-C6: 105.9
C5-C6-C7: 105.5
C6-C7-C8: 115.3
C6-C7-C16: 102.9
C8-C7-C16: 115.0
C7-C8-C9: 113.3
C8-C9-C10: 113.4